## Tautomeric equilibria, calculated (gas phase, 298.15 K, ±0.4 kcal/mol)

tautomer A               tautomer B               ΔH (A to B) (kcal/mol)  ΔG (A to B) (kcal/mol)  B at equilibrium (%)
CN(CC(=O)O)[N+](=O)[O-]  CN(C=C(O)O)[N+](=O)[O-]  21.3                    21.6                    <1